# Acidities (calculated, gas phase, 298.15 K, ±0.4 kcal/mol)

## C=CC[SiH2]S

ion formed: atom; deprotonation enthalpy (kcal/mol)
C=CC[SiH2][S-]: S; 333.0

## C=C[SiH2]CS(C)=O

C=C[SiH2][CH-]S(C)=O: C; 359.5